Geometry and vibrations of COC(=O)c1ccc(CCO)o1, C8H10O4, calculated (gas phase, Å, at the energy minimum)

Harmonic vibrations (cm^-1): 34, 69, 80, 104, 145, 159, 164, 224, 282, 337, 351, 391, 441, 480, 500, 613, 641, 708, 774, 810, 819, 871, 892, 933, 957, 991, 1030, 1032, 1070, 1100, 1163, 1186, 1206, 1218, 1227, 1236, 1276, 1349, 1365, 1391, 1407, 1440, 1468, 1478, 1497, 1508, 1519, 1588, 1648, 1779, 3013, 3050, 3068, 3106, 3107, 3150, 3185, 3263, 3279, 3814
Zero-point energy: 110.1 kcal/mol
Entropy at 298.15 K (vibrations below 60 cm^-1 counted as 60): 452.6 J/(mol K)
Rotational constants (GHz): 1.542, 0.607, 0.449

22
COC(=O)c1ccc(CCO)o1 C8H10O4
C 1.1263 -3.6478 0.5749
O 0.7913 -2.2661 0.3968
C 1.1316 -1.7733 -0.8006
O 1.6643 -2.4091 -1.6767
C 0.7775 -0.3603 -0.9369
C 0.9241 0.4859 -1.9895
C 0.3876 1.7377 -1.5681
C -0.0426 1.5665 -0.2879
C -0.7256 2.4493 0.6908
C -2.0515 1.8673 1.1794
O -1.8797 0.7729 2.0559
O 0.1908 0.2854 0.1124
H 0.7966 -3.8976 1.5761
H 2.1988 -3.7897 0.4744
H 0.6144 -4.2574 -0.1647
H 1.3586 0.2287 -2.9386
H 0.3251 2.6481 -2.1371
H -0.0853 2.6236 1.5576
H -0.9032 3.4089 0.2052
H -2.6688 1.5905 0.3189
H -2.5876 2.6237 1.7487
H -1.3427 0.1127 1.6089